**Conformers, computed (isolated molecules, atoms numbered as in the SMILES, hydrogens last, from a machine-learned potential, ±0.1 kcal/mol)**

C=CCC[C@@H](CC=O)C1CC1:

conformer: shape | energy above the lowest (kcal/mol)
1: C1-C2-C3-C4 -10°; C2-C3-C4-C5 -69°; C3-C4-C5-C6 176°; C4-C5-C6-C7 -72°; C5-C6-C7-O8 -6° | 0.00
2: C1-C2-C3-C4 120°; C2-C3-C4-C5 -178°; C3-C4-C5-C6 -60°; C4-C5-C6-C7 -66°; C5-C6-C7-O8 -7° | 1.06
3: C1-C2-C3-C4 2°; C2-C3-C4-C5 176°; C3-C4-C5-C6 66°; C4-C5-C6-C7 -175°; C5-C6-C7-O8 -125° | 1.26
4: C1-C2-C3-C4 118°; C2-C3-C4-C5 173°; C3-C4-C5-C6 61°; C4-C5-C6-C7 -80°; C5-C6-C7-O8 136° | 1.51
5: C1-C2-C3-C4 -10°; C2-C3-C4-C5 -69°; C3-C4-C5-C6 179°; C4-C5-C6-C7 -155°; C5-C6-C7-O8 13° | 1.65

C=CCC[C@@H](N)CC=C:

1: C1-C2-C3-C4 119°; C2-C3-C4-C5 177°; C3-C4-C5-N6 61°; C4-C5-N6-H18 60°; C4-C5-C7-C8 175° | 0.00
2: C1-C2-C3-C4 -118°; C2-C3-C4-C5 -173°; C3-C4-C5-N6 174°; C4-C5-N6-H18 176°; C4-C5-C7-C8 176° | 0.09
3: C1-C2-C3-C4 120°; C2-C3-C4-C5 -176°; C3-C4-C5-N6 174°; C4-C5-N6-H18 -64°; C4-C5-C7-C8 176° | 0.11
4: C1-C2-C3-C4 124°; C2-C3-C4-C5 -57°; C3-C4-C5-N6 175°; C4-C5-N6-H18 175°; C4-C5-C7-C8 177° | 0.16
5: C1-C2-C3-C4 -118°; C2-C3-C4-C5 -173°; C3-C4-C5-N6 179°; C4-C5-N6-H18 -172°; C4-C5-C7-C8 -54° | 0.64

CC(=O)[C@@H](CCO)CC1CC1:

1: C1-C2-C4-C5 102°; C2-C4-C5-C6 72°; C4-C5-C6-O7 -74°; C5-C6-O7-H20 65°; C2-C4-C8-C9 70°; hydrogen bond O7-H···O3 1.96 Å | 0.00
2: C1-C2-C4-C5 126°; C2-C4-C5-C6 -57°; C4-C5-C6-O7 -55°; C5-C6-O7-H20 -176°; C2-C4-C8-C9 61° | 0.10
3: C1-C2-C4-C5 177°; C2-C4-C5-C6 82°; C4-C5-C6-O7 -51°; C5-C6-O7-H20 -34°; C2-C4-C8-C9 171°; hydrogen bond O7-H···O3 2.01 Å | 0.21
4: C1-C2-C4-C5 146°; C2-C4-C5-C6 -58°; C4-C5-C6-O7 -55°; C5-C6-O7-H20 -178°; C2-C4-C8-C9 171° | 0.71
5: C1-C2-C4-C5 154°; C2-C4-C5-C6 83°; C4-C5-C6-O7 -68°; C5-C6-O7-H20 9°; C2-C4-C8-C9 -45°; hydrogen bond O7-H···O3 1.84 Å | 1.20

CC(=O)[C@@H](CCl)CCC(F)(F)F:

1: C1-C2-C4-C5 110°; C2-C4-C5-Cl6 -65°; C2-C4-C7-C8 58°; C4-C7-C8-C9 66°; C7-C8-C9-F10 170° | 0.00
2: C1-C2-C4-C5 115°; C2-C4-C5-Cl6 -64°; C2-C4-C7-C8 62°; C4-C7-C8-C9 175°; C7-C8-C9-F10 -61° | 0.20
3: C1-C2-C4-C5 154°; C2-C4-C5-Cl6 -180°; C2-C4-C7-C8 -68°; C4-C7-C8-C9 171°; C7-C8-C9-F10 58° | 0.40
4: C1-C2-C4-C5 51°; C2-C4-C5-Cl6 59°; C2-C4-C7-C8 71°; C4-C7-C8-C9 177°; C7-C8-C9-F10 61° | 0.78
5: C1-C2-C4-C5 91°; C2-C4-C5-Cl6 -171°; C2-C4-C7-C8 65°; C4-C7-C8-C9 177°; C7-C8-C9-F10 59° | 0.93

CC(=O)CC[C@@H](CC(C)(C)C)OC(C)=O:

1: C1-C2-C4-C5 160°; C2-C4-C5-C6 -66°; C4-C5-C6-C7 174°; C5-C6-C7-C8 -171°; C6-C7-C8-C9 169° | 0.00
2: C1-C2-C4-C5 160°; C2-C4-C5-C6 -68°; C4-C5-C6-C7 179°; C5-C6-C7-C8 -70°; C6-C7-C8-C9 -158° | 1.61
3: C1-C2-C4-C5 -176°; C2-C4-C5-C6 -178°; C4-C5-C6-C7 77°; C5-C6-C7-C8 -154°; C6-C7-C8-C9 -52° | 2.12
4: C1-C2-C4-C5 173°; C2-C4-C5-C6 -179°; C4-C5-C6-C7 -58°; C5-C6-C7-C8 -155°; C6-C7-C8-C9 -53° | 2.23
5: C1-C2-C4-C5 166°; C2-C4-C5-C6 -95°; C4-C5-C6-C7 68°; C5-C6-C7-C8 -155°; C6-C7-C8-C9 69° | 2.70

CC(=O)CC[C@@H](CC(N)=O)C(C)=O:

1: C1-C2-C4-C5 169°; C2-C4-C5-C6 173°; C4-C5-C6-C7 57°; C5-C6-C7-C8 44°; C6-C7-C8-N9 81°; hydrogen bond N9-H···O13 2.07 Å | 0.00
2: C1-C2-C4-C5 157°; C2-C4-C5-C6 -82°; C4-C5-C6-C7 -72°; C5-C6-C7-C8 -174°; C6-C7-C8-N9 -176° | 0.06
3: C1-C2-C4-C5 179°; C2-C4-C5-C6 -69°; C4-C5-C6-C7 165°; C5-C6-C7-C8 -67°; C6-C7-C8-N9 -18°; hydrogen bond N9-H···O3 2.02 Å | 0.25
4: C1-C2-C4-C5 -168°; C2-C4-C5-C6 72°; C4-C5-C6-C7 77°; C5-C6-C7-C8 -177°; C6-C7-C8-N9 -161° | 1.17
5: C1-C2-C4-C5 -176°; C2-C4-C5-C6 -175°; C4-C5-C6-C7 -180°; C5-C6-C7-C8 -177°; C6-C7-C8-N9 -174° | 1.44